# Proton affinities (computed, gas phase, 298.15 K, ±0.5 kcal/mol)

## CC(=O)SCS(C)=O

ion formed          atom  proton affinity (kcal/mol)
CC(=O)SCS(C)=[OH+]  O     215.2
CC(=O)[SH+]CS(C)=O  S     190.3

## CCc1cn(C)cn1

ion formed        atom  proton affinity (kcal/mol)
CCc1cn(C)c[nH+]1  N     234.6